## Geometry, computed (gas phase, Å, at the energy minimum)

### CCO[C@@H]1CC[C@@H]2CCC[C@@H]2N1, C10H19NO

31
CCO[C@@H]1CC[C@@H]2CCC[C@@H]2N1
C -0.42 2.66 -1.01
H 0.64 -3.25 0.91
H 0.01 3.49 -1.57
H 2.17 0.94 1.89
H -1.62 -3.30 1.99
H 1.61 2.42 -0.20
C 0.66 1.88 -0.24
H -0.77 1.84 -3.00
C 1.20 -0.73 1.00
C -0.18 -2.61 0.55
C -1.52 -3.21 0.91
H -1.18 -0.11 -0.69
H -0.61 -0.46 -2.33
H 1.95 -1.43 1.40
C -0.59 0.28 -1.53
O -0.09 -1.34 1.16
N 1.59 -0.42 -0.34
H -2.18 1.73 -1.96
H 1.74 -1.25 -0.90
C -1.09 1.65 -1.98
H -2.32 -2.57 0.55
H -0.09 -2.53 -0.54
H 0.82 0.29 2.84
H -1.14 3.09 -0.32
H -1.63 -4.19 0.46
C 0.23 1.56 1.19
C 0.83 0.59 -1.06
C 1.16 0.54 1.83
H -0.79 1.16 1.18
H 1.42 0.84 -1.95
H 0.20 2.48 1.77

Rotational constants (GHz): 1.446, 0.703, 0.589

### CCO[C@@H]1CC[C@H]2CCC[C@@H]2N1, C10H19NO

31
CCO[C@@H]1CC[C@H]2CCC[C@@H]2N1
H -4.58 -1.29 1.69
C 1.14 0.99 -1.09
H -1.61 0.85 -1.42
C -1.25 1.29 -0.48
C -1.09 0.16 0.52
H -3.87 -2.63 0.78
H -1.62 -2.10 1.71
H 2.82 1.94 -2.14
C 2.59 1.42 -1.21
H -0.82 0.58 1.50
H 2.80 -1.56 0.30
H 3.80 -0.23 -2.00
N -0.04 -0.80 0.18
H -3.90 -2.69 2.55
H 0.84 0.50 -2.03
H 2.83 2.11 -0.39
C 0.08 2.01 -0.73
C 1.21 -0.10 -0.03
C -2.43 -1.36 1.74
H -2.02 1.98 -0.13
C -3.78 -2.03 1.68
H 4.23 0.23 -0.37
H -0.04 2.77 -1.50
O -2.33 -0.49 0.61
H 2.05 -1.61 -1.29
H -0.32 -1.26 -0.68
C 2.39 -0.94 -0.49
H -2.32 -0.78 2.65
C 3.39 0.10 -1.05
H 0.39 2.54 0.18
H 1.47 0.38 0.92

Rotational constants (GHz): 2.148, 0.485, 0.414

### CC(C)(C)C1(NCc2cccc3ncncc23)CCCCCC1, C20H29N3

52
CC(C)(C)C1(NCc2cccc3ncncc23)CCCCCC1
H 1.35 4.00 -4.13
H -0.12 1.29 2.56
C 0.20 -0.68 3.36
N 0.02 0.58 -0.17
C -2.73 0.28 2.55
H 4.63 -1.66 -3.90
H 1.13 -1.45 -1.77
C 0.45 2.45 -2.93
H -1.25 -1.70 -0.27
H 1.40 -2.28 4.15
H -1.48 -1.99 1.43
H -0.77 -1.13 3.54
C 2.53 2.23 -4.15
H 0.34 1.51 0.09
H -3.39 -1.06 0.37
C 1.66 0.37 -2.83
C 0.16 0.31 2.18
C -3.20 -0.01 0.17
C 0.88 -2.84 2.15
C -2.18 0.58 1.15
C -0.73 -0.02 0.96
H 0.45 -0.11 4.26
H -0.81 -0.38 -1.82
H 1.35 -1.60 0.45
C 1.45 2.98 -3.78
C 0.55 -2.27 0.77
H -3.15 2.50 1.22
N 2.89 -1.69 -2.79
C 1.24 -1.79 3.19
H -2.15 0.76 3.34
H 3.31 2.62 -4.79
C -2.16 2.10 0.99
N 3.73 0.16 -4.06
H 0.53 -3.09 0.06
C 2.65 0.90 -3.68
H -1.45 2.58 1.66
H -2.90 0.08 -0.87
H -2.78 -0.79 2.76
H 0.03 -3.42 2.51
C -0.52 0.63 -1.52
H -4.15 0.52 0.29
H -1.92 2.40 -0.03
C 3.78 -1.06 -3.60
H -0.40 3.06 -2.66
H -1.41 1.26 -1.63
H 1.71 -3.54 2.06
C 1.85 -0.97 -2.42
H 2.20 -1.33 2.92
C -0.79 -1.53 0.71
H 1.18 0.41 1.81
C 0.53 1.16 -2.45
H -3.75 0.67 2.62

Rotational constants (GHz): 0.413, 0.174, 0.137